Conformers (computed, isolated molecules, atoms numbered as in the SMILES, hydrogens last, ±0.004 eV):

NC(=O)[C@H]1O[C@H]1c1ccncc1

{"conformer": "1", "shape": "H13-N1-C2-O3 176°; N1-C2-C4-O5 3°; O5-C6-C7-C8 -34°", "relative_energy_ev": 0.000}
{"conformer": "2", "shape": "H13-N1-C2-O3 -9°; N1-C2-C4-O5 -179°; O5-C6-C7-C8 10°", "relative_energy_ev": 0.148}

C=C[C@H](OC(=O)CCc1ccccc1)C(C)(C)C

{"conformer": "1", "shape": "C1-C2-C3-O4 -119°; C2-C3-O4-C5 92°; C3-O4-C5-O6 -1°; O4-C5-C7-C8 -124°; C5-C7-C8-C9 61°", "relative_energy_ev": 0.000}
{"conformer": "2", "shape": "C1-C2-C3-O4 -126°; C2-C3-O4-C5 118°; C3-O4-C5-O6 0°; O4-C5-C7-C8 -136°; C5-C7-C8-C9 62°", "relative_energy_ev": 0.006}
{"conformer": "3", "shape": "C1-C2-C3-O4 -123°; C2-C3-O4-C5 126°; C3-O4-C5-O6 1°; O4-C5-C7-C8 57°; C5-C7-C8-C9 60°", "relative_energy_ev": 0.075}

CP(C)CC(=N)OCOc1ccccc1

{"conformer": "1", "shape": "C1-P2-C4-C5 -54°; P2-C4-C5-N6 -92°; C4-C5-O7-C8 180°; C5-O7-C8-O9 131°; O7-C8-O9-C10 -75°", "relative_energy_ev": 0.000}
{"conformer": "2", "shape": "C1-P2-C4-C5 -45°; P2-C4-C5-N6 -87°; C4-C5-O7-C8 -176°; C5-O7-C8-O9 178°; O7-C8-O9-C10 78°", "relative_energy_ev": 0.027}
{"conformer": "3", "shape": "C1-P2-C4-C5 -41°; P2-C4-C5-N6 -84°; C4-C5-O7-C8 178°; C5-O7-C8-O9 -167°; O7-C8-O9-C10 -76°", "relative_energy_ev": 0.028}
{"conformer": "4", "shape": "C1-P2-C4-C5 -46°; P2-C4-C5-N6 -89°; C4-C5-O7-C8 176°; C5-O7-C8-O9 -83°; O7-C8-O9-C10 -74°", "relative_energy_ev": 0.039}
{"conformer": "5", "shape": "C1-P2-C4-C5 -52°; P2-C4-C5-N6 89°; C4-C5-O7-C8 -174°; C5-O7-C8-O9 175°; O7-C8-O9-C10 76°", "relative_energy_ev": 0.044}

C1CCC(CCCC2CCC2)C1

{"conformer": "1", "shape": "C3-C4-C5-C6 179°; C4-C5-C6-C7 -176°; C5-C6-C7-C8 -179°; C6-C7-C8-C9 68°", "relative_energy_ev": 0.000}
{"conformer": "2", "shape": "C3-C4-C5-C6 64°; C4-C5-C6-C7 177°; C5-C6-C7-C8 64°; C6-C7-C8-C9 62°", "relative_energy_ev": 0.013}
{"conformer": "3", "shape": "C3-C4-C5-C6 -59°; C4-C5-C6-C7 -61°; C5-C6-C7-C8 -174°; C6-C7-C8-C9 173°", "relative_energy_ev": 0.014}
{"conformer": "4", "shape": "C3-C4-C5-C6 59°; C4-C5-C6-C7 58°; C5-C6-C7-C8 60°; C6-C7-C8-C9 168°", "relative_energy_ev": 0.019}
{"conformer": "5", "shape": "C3-C4-C5-C6 -180°; C4-C5-C6-C7 179°; C5-C6-C7-C8 68°; C6-C7-C8-C9 171°", "relative_energy_ev": 0.022}

COC(=N)CCC(=O)O

{"conformer": "1", "shape": "C1-O2-C3-N4 -1°; O2-C3-C5-C6 -86°; C3-C5-C6-C7 -73°; C5-C6-C7-O8 -16°; C6-C7-O9-H18 178°", "relative_energy_ev": 0.000}
{"conformer": "2", "shape": "C1-O2-C3-N4 0°; O2-C3-C5-C6 -59°; C3-C5-C6-C7 -179°; C5-C6-C7-O8 -2°; C6-C7-O9-H18 180°", "relative_energy_ev": 0.012}
{"conformer": "3", "shape": "C1-O2-C3-N4 2°; O2-C3-C5-C6 -167°; C3-C5-C6-C7 -80°; C5-C6-C7-O8 -112°; C6-C7-O9-H18 -5°; hydrogen bond O9-H···N4 1.79 Å", "relative_energy_ev": 0.029}
{"conformer": "4", "shape": "C1-O2-C3-N4 -2°; O2-C3-C5-C6 -72°; C3-C5-C6-C7 -61°; C5-C6-C7-O8 132°; C6-C7-O9-H18 -180°", "relative_energy_ev": 0.051}

CCO[C@](C)(C[C@H]1C[C@]1(NC)[Si](C)(C)C)C(=O)Oc1ccccc1

{"conformer": "1", "shape": "C1-C2-O3-C4 -172°; C2-O3-C4-C5 72°; O3-C4-C6-C7 -57°; C4-C6-C7-C8 -179°; C8-C9-N10-C11 -85°; hydrogen bond N10-H···O17 2.25 Å", "relative_energy_ev": 0.000}
{"conformer": "2", "shape": "C1-C2-O3-C4 -169°; C2-O3-C4-C5 -62°; O3-C4-C6-C7 -174°; C4-C6-C7-C8 88°; C8-C9-N10-C11 -84°", "relative_energy_ev": 0.053}
{"conformer": "3", "shape": "C1-C2-O3-C4 -166°; C2-O3-C4-C5 -59°; O3-C4-C6-C7 -170°; C4-C6-C7-C8 88°; C8-C9-N10-C11 157°", "relative_energy_ev": 0.087}
{"conformer": "4", "shape": "C1-C2-O3-C4 174°; C2-O3-C4-C5 56°; O3-C4-C6-C7 -62°; C4-C6-C7-C8 77°; C8-C9-N10-C11 156°", "relative_energy_ev": 0.131}
{"conformer": "5", "shape": "C1-C2-O3-C4 165°; C2-O3-C4-C5 178°; O3-C4-C6-C7 55°; C4-C6-C7-C8 106°; C8-C9-N10-C11 -75°", "relative_energy_ev": 0.142}